# Bonds broken and formed, calculated (isolated molecules, 298.15 K, bond dissociation enthalpies in kJ/mol, machine-learned potential, ±2 kJ/mol)

C=Cc1ccc(P(C)(C)=O)o1 + chloromethane (CCl) → Cc1ccc(P(C)(C)=O)o1 + vinyl chloride (C=CCl)
Broken: C-C in C=Cc1ccc(P(C)(C)=O)o1 527.3, C-Cl in chloromethane (CCl) 349.7
Formed: C-C in Cc1ccc(P(C)(C)=O)o1 472.7, C-Cl in vinyl chloride (C=CCl) 396.0
ΔH = 877.0 - 868.7 = 8.3 kJ/mol

C=Cc1ccc(SC)o1 + chlorine (ClCl) → hydrogen chloride (Cl) + C=Cc1cc(Cl)c(SC)o1
Broken: H-C in C=Cc1ccc(SC)o1 502.9, Cl-Cl in chlorine (ClCl) 242.0
Formed: H-Cl in hydrogen chloride (Cl) 431.1, C-Cl in C=Cc1cc(Cl)c(SC)o1 423.5
ΔH = 744.9 - 854.6 = -109.7 kJ/mol